Tautomeric equilibria, computed (isolated molecules, 298.15 K, ±1.7 kJ/mol):

tautomer A	tautomer B	ΔH (A to B) (kJ/mol)	ΔG (A to B) (kJ/mol)	B at equilibrium (%)
CCCC(=O)OCC#N	CCC=C(O)OCC#N	110	108	<1